Distorted molecules: calculated positions (Å) and forces (kcal/mol/Å, ±0.2); atoms in the order of the SMILES, hydrogens last

## CC(C)CCC(=O)OO

Energy above the relaxed shape: 95.0 kcal/mol

Positions:
C1 -0.062 1.313 -2.052
C2 -0.285 0.431 -0.777
C3 -1.596 -0.151 -0.752
C4 0.777 -0.787 -0.531
C5 0.797 -1.416 0.711
C6 0.915 -0.367 1.789
O7 1.808 0.330 2.095
O8 -0.050 -0.464 2.870
O9 0.092 0.466 3.770
H10 -0.580 2.153 -2.483
H11 1.042 1.628 -2.107
H12 -0.106 0.616 -2.830
H13 -0.127 1.319 -0.050
H14 -2.006 -0.661 0.179
H15 -1.884 -0.728 -1.603
H16 -2.409 0.867 -1.144
H17 1.754 -0.331 -0.726
H18 0.688 -1.582 -1.353
H19 -0.147 -1.883 0.898
H20 1.423 -2.117 0.572
H21 0.914 0.818 3.484

Forces:
C1 83.1 -31.3 -8.5
C2 57.5 49.6 23.1
C3 -135.7 65.1 -4.0
C4 -1.6 86.9 -152.8
C5 -139.2 91.0 90.1
C6 -24.2 -57.9 84.9
O7 59.8 52.3 -26.5
O8 -38.2 -106.3 -129.9
O9 -13.1 55.2 71.2
H10 -25.5 9.4 29.9
H11 -32.4 -7.9 9.2
H12 -1.7 -28.0 -40.5
H13 -8.3 -49.2 4.1
H14 15.8 22.6 -24.7
H15 13.3 -23.4 -14.1
H16 42.7 -63.8 43.1
H17 2.7 -1.8 0.5
H18 -6.3 28.5 20.6
H19 -16.7 -10.9 5.4
H20 121.4 -111.9 16.6
H21 46.7 31.7 2.4

Bond to hydrogen, length, relaxed length, force on H away from its neighbour:
C1–H10 1.077 1.090 7.6
C1–H11 1.149 1.090 -33.7
C1–H12 1.045 1.092 48.9
C2–H13 1.158 1.095 -36.3
C3–H14 1.138 1.089 -36.0
C3–H15 1.068 1.092 20.3
C3–H16 1.360 1.090 -85.7
C4–H17 1.096 1.091 1.6
C4–H18 1.147 1.093 -34.0
C5–H19 1.070 1.086 20.4
C5–H20 0.950 1.090 160.1
O9–H21 0.939 0.981 52.0

## F[C@H]1C[C@@H]1/C=C/c1cccs1

Energy above the relaxed shape: 8.3 kcal/mol

Positions:
F1 -1.982 3.287 2.364
C2 -1.655 2.388 1.440
C3 -1.344 2.719 0.080
C4 -0.300 2.133 1.010
C5 0.256 0.777 0.820
C6 0.165 0.062 -0.309
C7 0.676 -1.283 -0.505
C8 0.645 -2.004 -1.673
C9 1.239 -3.289 -1.554
C10 1.711 -3.525 -0.296
S11 1.435 -2.194 0.747
H12 -2.329 1.426 1.614
H13 -1.283 3.782 -0.094
H14 -1.710 2.130 -0.746
H15 0.371 2.860 1.449
H16 0.758 0.348 1.682
H17 -0.316 0.496 -1.179
H18 0.211 -1.616 -2.582
H19 1.312 -4.001 -2.361
H20 2.201 -4.408 0.076

Forces:
F1 4.6 30.5 13.6
C2 -87.3 -112.5 31.7
C3 9.7 24.6 -27.6
C4 33.8 8.7 -3.3
C5 -2.9 -0.6 4.4
C6 -0.4 0.9 -0.1
C7 0.4 0.2 -0.4
C8 -0.1 0.0 0.1
C9 0.0 0.6 0.6
C10 -0.2 0.0 -0.4
S11 0.3 -0.3 0.4
H12 34.2 45.9 -10.9
H13 5.5 1.2 -6.1
H14 -3.8 0.0 3.6
H15 6.2 1.1 -5.4
H16 0.1 -0.1 -0.3
H17 -0.1 -0.1 0.2
H18 0.1 0.0 0.0
H19 0.0 -0.3 -0.4
H20 0.0 0.0 0.1

Bond to hydrogen, length, relaxed length, force on H away from its neighbour:
C2–H12 1.187 1.079 -58.2
C3–H13 1.079 1.079 2.5
C3–H14 1.078 1.078 -1.5
C4–H15 1.082 1.082 2.4
C5–H16 1.086 1.086 -0.2
C6–H17 1.085 1.085 -0.2
C8–H18 1.079 1.079 0.0
C9–H19 1.079 1.079 0.5
C10–H20 1.076 1.076 0.0